Computed reaction energies (gas phase, 298.15 K, ±0.04 eV)

reaction,heat of reaction (eV)
CS(=O)(=O)COC(=O)C(N)F + O = CS(=O)(=O)CO + NC(F)C(=O)O,-0.023
CS(=O)(=O)COC(=O)C(N)F + ClCl = CS(=O)(=O)C(Cl)OC(=O)C(N)F + Cl,-1.027
CS(=O)(=O)COC(=O)C(N)F + C = CC(N)F + CS(=O)(=O)COC=O,0.127
CS(=O)(=O)COC(=O)C(N)F + ClCl = NC(F)C(=O)OCS(=O)(=O)CCl + Cl,-0.940
CS(=O)(=O)COC(=O)C(N)F + C = CC(=O)OCS(C)(=O)=O + NCF,-0.010
COC(=O)c1ccc2c(C#N)c[nH]c2c1 + ClCl = COC(=O)c1ccc2c(C#N)c(Cl)[nH]c2c1 + Cl,-1.136
COC(=O)c1ccc2c(C#N)c[nH]c2c1 + O[N+](=O)[O-] = COC(=O)c1cc([N+](=O)[O-])c2c(C#N)c[nH]c2c1 + O,-1.070
COC(=O)c1ccc2c(C#N)c[nH]c2c1 + O = COC(=O)c1ccc2c(C(N)=O)c[nH]c2c1,-0.756
COC(=O)c1ccc2c(C#N)c[nH]c2c1 + ClCl = COC(=O)c1cc(Cl)c2c(C#N)c[nH]c2c1 + Cl,-1.190
COC(=O)c1ccc2c(C#N)c[nH]c2c1 + O[N+](=O)[O-] = COC(=O)c1cc2[nH]cc(C#N)c2cc1[N+](=O)[O-] + O,-0.988
COC(=O)c1ccc2c(C#N)c[nH]c2c1 + C = COC=O + Cc1ccc2c(C#N)c[nH]c2c1,0.448
COC(=O)c1ccc2c(C#N)c[nH]c2c1 + C = C#N + COC(=O)c1ccc2c(C)c[nH]c2c1,0.442
COC(=O)c1ccc2c(C#N)c[nH]c2c1 + O = CO + N#Cc1c[nH]c2cc(C(=O)O)ccc12,0.218
CC(C)c1[nH]ccc1Cl + O[N+](=O)[O-] = CC(C)c1[nH]c([N+](=O)[O-])cc1Cl + O,-1.347
CC(C)c1[nH]ccc1Cl + ClCl = CC(CCl)c1[nH]ccc1Cl + Cl,-1.292
CC(C)c1[nH]ccc1Cl + ClCl = CC(C)c1[nH]c(Cl)cc1Cl + Cl,-1.165
CC(C)c1[nH]ccc1Cl + C = CC + CCc1[nH]ccc1Cl,0.169
CC(C)c1[nH]ccc1Cl + ClCl = CC(C)c1[nH]cc(Cl)c1Cl + Cl,-1.144
CC(C)c1[nH]ccc1Cl + O[N+](=O)[O-] = CC(C)c1[nH]cc([N+](=O)[O-])c1Cl + O,-1.180
CC(C)c1[nH]ccc1Cl + ClCl = CC(C)(Cl)c1[nH]ccc1Cl + Cl,-1.395
O=[N+]([O-])C1CCc2c(ccc3nnccc23)C1 + ClCl = O=[N+]([O-])C1CCc2c(c(Cl)cc3nnccc23)C1 + Cl,-1.232
O=[N+]([O-])C1CCc2c(ccc3nnccc23)C1 + ClCl = O=[N+]([O-])C1CCc2c(ccc3nncc(Cl)c23)C1 + Cl,-1.034
O=[N+]([O-])C1CCc2c(ccc3nnccc23)C1 + O[N+](=O)[O-] = O=[N+]([O-])c1cc2c(c3ccnnc13)CCC([N+](=O)[O-])C2 + O,-0.944
O=[N+]([O-])C1CCc2c(ccc3nnccc23)C1 + 3 [H][H] = NC1CCc2c(ccc3nnccc23)C1 + 2 O,-4.519
O=[N+]([O-])C1CCc2c(ccc3nnccc23)C1 + ClCl = O=[N+]([O-])C1Cc2ccc3nnccc3c2CC1Cl + Cl,-1.244
O=[N+]([O-])C1CCc2c(ccc3nnccc23)C1 + O[N+](=O)[O-] = O=[N+]([O-])c1cc2nnccc2c2c1CC([N+](=O)[O-])CC2 + O,-1.117
O=[N+]([O-])C1CCc2c(ccc3nnccc23)C1 + ClCl = O=[N+]([O-])C1(Cl)CCc2c(ccc3nnccc23)C1 + Cl,-1.165